Calculated effects of one substituent (gas phase, 298.15 K, from a machine-learned potential, ±0.5 kcal/mol)

Bond dissociation enthalpy

substituent,molecule,product,bond dissociation enthalpy (kcal/mol)
methoxy,COC(=O)CC(CC=O)OC,[CH2]C(CC(=O)OC)OC + [CH]=O,83.2
2-thienyl,COC(=O)CC(CC=O)c1cccs1,[CH2]C(CC(=O)OC)c1cccs1 + [CH]=O,83.4
cyano,COC(=O)CC(C#N)CC=O,[CH2]C(C#N)CC(=O)OC + [CH]=O,83.7
carboxy,COC(=O)CC(CC=O)C(=O)O,[CH2]C(CC(=O)OC)C(=O)O + [CH]=O,83.7
acetamido,COC(=O)CC(CC=O)NC(C)=O,[CH2]C(CC(=O)OC)NC(C)=O + [CH]=O,84.3
difluoromethyl,COC(=O)CC(CC=O)C(F)F,[CH2]C(CC(=O)OC)C(F)F + [CH]=O,84.6
H,COC(=O)CCCC=O,[CH2]CCC(=O)OC + [CH]=O,84.8

substituent,molecule,product,bond dissociation enthalpy (kcal/mol)
mercapto,O=C(NC(S)Cc1ccccc1)c1ccccc1,O=C(NC(S)Cc1ccccc1)c1[c]cccc1 + [H],110.8
methyl,CC(Cc1ccccc1)NC(=O)c1ccccc1,CC(Cc1ccccc1)NC(=O)c1[c]cccc1 + [H],110.8
H,O=C(NCCc1ccccc1)c1ccccc1,O=C(NCCc1ccccc1)c1[c]cccc1 + [H],110.9
amino,NC(Cc1ccccc1)NC(=O)c1ccccc1,NC(Cc1ccccc1)NC(=O)c1[c]cccc1 + [H],110.9
fluoro,O=C(NC(F)Cc1ccccc1)c1ccccc1,O=C(NC(F)Cc1ccccc1)c1[c]cccc1 + [H],111.0
chloro,O=C(NC(Cl)Cc1ccccc1)c1ccccc1,O=C(NC(Cl)Cc1ccccc1)c1[c]cccc1 + [H],111.0
bromo,O=C(NC(Br)Cc1ccccc1)c1ccccc1,O=C(NC(Br)Cc1ccccc1)c1[c]cccc1 + [H],111.1
hydroxy,O=C(NC(O)Cc1ccccc1)c1ccccc1,O=C(NC(O)Cc1ccccc1)c1[c]cccc1 + [H],112.3

Proton affinity

substituent,molecule,product,proton affinity (kcal/mol)
fluoro,Oc1cccc(NCF)c1,Oc1cccc([NH2+]CF)c1,207.2
methylsulfonyl,CS(=O)(=O)CNc1cccc(O)c1,CS(=O)(=O)C[NH2+]c1cccc(O)c1,210.8
mercapto,Oc1cccc(NCS)c1,Oc1cccc([NH2+]CS)c1,215.2
methylthio,CSCNc1cccc(O)c1,CSC[NH2+]c1cccc(O)c1,216.2
acetoxy,CC(=O)OCNc1cccc(O)c1,CC(=O)OC[NH2+]c1cccc(O)c1,216.9
methoxycarbonyl,COC(=O)CNc1cccc(O)c1,COC(=O)C[NH2+]c1cccc(O)c1,219.7
amino,NCNc1cccc(O)c1,NC[NH2+]c1cccc(O)c1,222.7
isopropyl,CC(C)CNc1cccc(O)c1,CC(C)C[NH2+]c1cccc(O)c1,223.0